Heats of reaction, calculated (gas phase, 298.15 K, machine-learned potential, ±3 kJ/mol):

reaction: type, ΔH (kJ/mol), Gibbs energy of reaction (kJ/mol), log10 K
CC(C)Oc1ccccc1 + ClCl -> CC(CCl)Oc1ccccc1 + Cl: chlorination of a saturated carbon, -116.3, -113.6, 19.9
CC(C)Oc1ccccc1 + ClCl -> CC(C)Oc1ccccc1Cl + Cl: chlorination of the aromatic ring, -117.0, -114.9, 20.1
CC(C)Oc1ccccc1 + O[N+](=O)[O-] -> CC(C)Oc1cccc([N+](=O)[O-])c1 + O: nitration of the aromatic ring with nitric acid, -131.2, -125.4, 22.0
CC(C)Oc1ccccc1 + ClCl -> CC(C)Oc1ccc(Cl)cc1 + Cl: chlorination of the aromatic ring, -122.0, -119.8, 21.0
CC(C)Oc1ccccc1 + O[N+](=O)[O-] -> CC(C)Oc1ccc([N+](=O)[O-])cc1 + O: nitration of the aromatic ring with nitric acid, -133.9, -127.9, 22.4
CC(C)Oc1ccccc1 + ClCl -> CC(C)(Cl)Oc1ccccc1 + Cl: chlorination of a saturated carbon, -134.2, -129.8, 22.7
CC(C)Oc1ccccc1 + C -> CC + CCOc1ccccc1: exchange of groups with methane, 23.7, 18.7, -3.3
CC(C)Oc1nncs1 + ClCl -> CC(CCl)Oc1nncs1 + Cl: chlorination of a saturated carbon, -112.5, -108.9, 19.1
CC(C)Oc1nncs1 + ClCl -> CC(C)(Cl)Oc1nncs1 + Cl: chlorination of a saturated carbon, -118.4, -113.6, 19.9
CC(C)Oc1nncs1 + O[N+](=O)[O-] -> CC(C)Oc1nnc([N+](=O)[O-])s1 + O: nitration of the aromatic ring with nitric acid, -90.8, -85.4, 15.0
CC(C)Oc1nncs1 + C -> CC + CCOc1nncs1: exchange of groups with methane, 27.9, 23.0, -4.0
CC(C)Oc1nncs1 + ClCl -> CC(C)Oc1nnc(Cl)s1 + Cl: chlorination of the aromatic ring, -108.0, -105.9, 18.6
CC(C)SC1CN1 + ClCl -> CC(C)SC1NC1Cl + Cl: chlorination of a saturated carbon, -120.3, -117.4, 20.6
CC(C)SC1CN1 + OO -> CC(C)S(=O)C1CN1 + O: oxidation of the sulfur atom with hydrogen peroxide, -224.2, -216.1, 37.9
CC(C)SC1CN1 + ClCl -> CC(CCl)SC1CN1 + Cl: chlorination of a saturated carbon, -119.2, -117.1, 20.5
CC(C)SC1CN1 + C -> CC + CCSC1CN1: exchange of groups with methane, 18.2, 14.8, -2.6
CC(C)Sc1cnc[nH]1 + ClCl -> CC(CCl)Sc1cnc[nH]1 + Cl: chlorination of a saturated carbon, -121.2, -117.4, 20.6
CC(C)Sc1cnc[nH]1 + ClCl -> CC(C)Sc1cnc(Cl)[nH]1 + Cl: chlorination of the aromatic ring, -115.1, -113.1, 19.8
CC(C)Sc1cnc[nH]1 + ClCl -> CC(C)Sc1[nH]cnc1Cl + Cl: chlorination of the aromatic ring, -118.2, -116.5, 20.4
CC(C)Sc1cnc[nH]1 + ClCl -> CC(C)(Cl)Sc1cnc[nH]1 + Cl: chlorination of a saturated carbon, -133.6, -129.9, 22.8
CC(C)Sc1cnc[nH]1 + C -> CC + CCSc1cnc[nH]1: exchange of groups with methane, 21.4, 15.8, -2.8
CC(C)Sc1cnc[nH]1 + OO -> CC(C)S(=O)c1cnc[nH]1 + O: oxidation of the sulfur atom with hydrogen peroxide, -208.3, -202.4, 35.5
CC(C)Sc1cnc[nH]1 + O[N+](=O)[O-] -> CC(C)Sc1cnc([N+](=O)[O-])[nH]1 + O: nitration of the aromatic ring with nitric acid, -109.4, -103.4, 18.1
CC(C)Sc1cnc[nH]1 + O[N+](=O)[O-] -> CC(C)Sc1[nH]cnc1[N+](=O)[O-] + O: nitration of the aromatic ring with nitric acid, -113.1, -106.9, 18.7
CC(C)Sc1nnsn1 + ClCl -> CC(C)(Cl)Sc1nnsn1 + Cl: chlorination of a saturated carbon, -115.7, -110.9, 19.4
CC(C)Sc1nnsn1 + ClCl -> CC(CCl)Sc1nnsn1 + Cl: chlorination of a saturated carbon, -119.4, -117.2, 20.5
CC(C)Sc1nnsn1 + C -> CC + CCSc1nnsn1: exchange of groups with methane, 19.2, 13.4, -2.3
CC(C)Sc1nnsn1 + OO -> CC(C)S(=O)c1nnsn1 + O: oxidation of the sulfur atom with hydrogen peroxide, -184.2, -179.9, 31.5
CC(C)c1[nH]ncc1N + C -> CC + CCc1[nH]ncc1N: exchange of groups with methane, 15.5, 9.7, -1.7
CC(C)c1[nH]ncc1N + ClCl -> CC(C)(Cl)c1[nH]ncc1N + Cl: chlorination of a saturated carbon, -137.2, -129.9, 22.8
CC(C)c1[nH]ncc1N + ClCl -> CC(CCl)c1[nH]ncc1N + Cl: chlorination of a saturated carbon, -124.1, -119.7, 21.0
CC(C)c1[nH]ncc1N + C -> CCC + Cc1[nH]ncc1N: exchange of groups with methane, 13.8, 4.9, -0.9
CC(C)c1[nH]ncc1N + O[N+](=O)[O-] -> CC(C)c1[nH]nc([N+](=O)[O-])c1N + O: nitration of the aromatic ring with nitric acid, -128.2, -119.3, 20.9
CC(C)c1[nH]ncc1N + ClCl -> CC(C)c1[nH]nc(Cl)c1N + Cl: chlorination of the aromatic ring, -123.8, -121.9, 21.3